Computed isomers (isolated molecules, 298.15 K)

C7H12N2O2 (±2 kJ/mol)

| isomer | ΔH relative to the lowest isomer listed (kJ/mol) |
| --- | --- |
| O=CN[C@@H]1C[C@H](C=O)CCN1 | 48.7 |
| NC(=O)N1CCC(C=O)CC1 | 0.0 |
| CC(C)[C@@H](C)Oc1ncon1 | 169.3 |
| C=CC1CCN([N+](=O)[O-])CC1 | 402.0 |

C7H14N2O2 (±0.9 kJ/mol)

| isomer | ΔH relative to the lowest isomer listed (kJ/mol) |
| --- | --- |
| CC(=O)NCO/C=C\N(C)C | 5.4 |
| CC(=O)NCO/C=C/N(C)C | 0.0 |

C9H17NO (±0.9 kJ/mol)

| isomer | ΔH relative to the lowest isomer listed (kJ/mol) |
| --- | --- |
| CC[C@@H]1CC[C@@H](N(C)C)C1=O | 0.0 |
| CC[C@@H]1CC[C@H](N(C)C)C1=O | 1.0 |